Enthalpies of isomers, calculated (gas phase, 298.15 K):

C8H15ClO (±1.9 kJ/mol)

isomer	enthalpy above the lowest of these (kJ/mol)
CC(=O)CC[C@H](Cl)C(C)C	0
CCO[C@H]1CCCC[C@@H]1Cl	33
CC[C@H]1CCC[C@H](Cl)CO1	50
OC[C@H](Cl)CCC1CCC1	108
C=CC[C@H](Cl)CCCOC	134

C7H7NO2 (±0.8 kJ/mol)

isomer	enthalpy above the lowest of these (kJ/mol)
O/N=C/c1ccccc1O	0
O/N=C\c1ccccc1O	21

C11H13F2P (±1 kJ/mol)

isomer	enthalpy above the lowest of these (kJ/mol)
CP(C)c1cccc(/C=C/C(F)F)c1	0
CP(C)c1cccc(/C=C\C(F)F)c1	6

C8H18N2O2 (±0.9 kJ/mol)

isomer	enthalpy above the lowest of these (kJ/mol)
CO[C@@]1(C)[C@H](NN)CCC[C@H]1O	0
CO[C@]1(C)[C@H](O)CCC[C@@H]1NN	0
CO[C@]1(C)[C@@H](O)CCC[C@H]1NN	2
CO[C@]1(C)[C@H](NN)CCC[C@H]1O	9